Distorted molecules, computed positions (Å) and forces (eV/Å, ±0.009). Atoms in the order of the SMILES, hydrogens last

**CCCSSCCOC**

Energy above the relaxed shape: 3.995 eV

atom x y z Fx Fy Fz
C1 -2.426 0.100 0.609 -4.167 -6.614 1.413
C2 -1.956 -1.528 0.820 -2.713 5.485 2.639
C3 -1.154 -1.617 2.021 0.258 -6.211 0.999
S4 0.402 -0.962 2.098 3.140 1.787 -0.976
S5 1.406 -1.700 0.404 0.411 -1.171 2.189
C6 1.051 -0.616 -0.915 7.962 -1.354 -1.290
C7 1.700 0.668 -0.803 4.246 2.533 -0.388
O8 1.379 1.542 -1.881 -2.911 -8.954 -0.898
C9 1.838 2.686 -1.803 1.910 8.989 2.523
H10 -1.585 0.592 0.550 3.986 3.024 -0.774
H11 -3.045 -0.071 -0.283 0.115 1.294 0.350
H12 -2.986 0.316 1.570 0.412 0.063 -1.475
H13 -1.520 -1.916 0.038 2.955 -1.445 -4.358
H14 -2.812 -2.118 0.873 -1.808 -0.744 0.680
H15 -1.612 -1.316 2.923 -0.832 0.617 0.956
H16 -0.937 -2.830 2.235 -0.849 2.678 -0.444
H17 1.518 -1.138 -1.803 -0.724 0.296 0.773
H18 0.124 -0.661 -0.970 -8.434 0.528 -1.141
H19 1.508 1.213 0.079 -0.852 0.461 1.421
H20 2.954 0.622 -0.700 -3.030 -0.429 -0.614
H21 1.562 3.290 -2.645 -0.500 0.269 -0.616
H22 2.926 2.824 -1.777 0.344 -0.449 0.420
H23 1.382 3.263 -0.861 1.076 -0.650 -1.391

Bond to hydrogen, length, relaxed length, force on H away from its neighbour:
C1–H10 0.976 1.089 5.005
C1–H11 1.099 1.089 -0.550
C1–H12 1.133 1.090 -1.443
C2–H13 0.976 1.092 5.387
C2–H14 1.041 1.093 1.943
C3–H15 1.055 1.093 1.354
C3–H16 1.251 1.089 -2.821
C6–H17 1.131 1.091 -1.042
C6–H18 0.930 1.087 8.451
C7–H19 1.054 1.096 1.582
C7–H20 1.259 1.096 -3.052
C9–H21 1.072 1.085 0.764
C9–H22 1.097 1.094 0.295
C9–H23 1.195 1.094 -1.821

**O=C(O)[C@H]1C=C[C@@H](c2ccc(F)cc2)C=C1**

Energy above the relaxed shape: 0.567 eV

atom x y z Fx Fy Fz
O1 -2.818 1.208 0.168 0.237 -1.872 3.563
C2 -2.779 0.614 1.281 -0.992 1.979 -2.521
O3 -3.376 1.139 2.397 0.347 0.151 -1.147
C4 -2.102 -0.702 1.570 1.728 0.768 -0.143
C5 -1.884 -1.494 0.325 0.082 -0.589 -0.942
C6 -0.683 -1.757 -0.233 -0.954 0.412 1.188
C7 0.596 -1.253 0.333 1.317 0.070 0.108
C8 1.278 -0.268 -0.637 -2.528 0.536 0.275
C9 0.558 0.827 -1.153 -1.429 -1.330 1.669
C10 1.137 1.712 -2.003 -1.897 2.390 -0.970
C11 2.409 1.555 -2.400 1.945 -2.370 0.942
F12 3.000 2.411 -3.206 0.331 0.655 -0.630
C13 3.140 0.436 -1.923 -0.078 2.451 -1.622
C14 2.547 -0.430 -1.070 1.553 -1.854 0.754
C15 0.408 -0.583 1.679 0.221 -0.719 -1.338
C16 -0.746 -0.318 2.234 -2.236 -0.508 -0.142
H17 -3.735 2.001 2.104 0.189 -0.499 0.210
H18 -2.692 -1.272 2.264 -0.376 -0.069 0.446
H19 -2.792 -1.890 -0.155 0.499 0.219 0.198
H20 -0.626 -2.349 -1.115 -0.015 -0.320 -0.576
H21 1.351 -2.092 0.447 -0.913 0.667 -0.006
H22 -0.502 0.961 -0.845 0.844 -0.044 -0.267
H23 0.562 2.578 -2.385 0.383 -0.643 0.292
H24 4.143 0.351 -2.261 0.649 -0.298 -0.099
H25 3.122 -1.289 -0.714 -0.114 0.241 -0.100
H26 1.275 -0.293 2.191 1.198 0.309 0.525
H27 -0.816 0.148 3.195 0.010 0.265 0.332

Bond to hydrogen, length, relaxed length, force on H away from its neighbour:
O3–H17 0.979 0.966 -0.572
C4–H18 1.075 1.094 0.531
C5–H19 1.101 1.081 -0.577
C6–H20 1.064 1.083 0.655
C7–H21 1.134 1.094 -1.102
C9–H22 1.112 1.083 -0.884
C10–H23 1.107 1.079 -0.802
C13–H24 1.062 1.079 0.668
C14–H25 1.093 1.083 -0.282
C15–H26 1.048 1.083 1.333
C16–H27 1.070 1.082 0.413